Computed deprotonation enthalpy by substituent (isolated molecules, 298.15 K, ±0.5 kcal/mol)

substituent: molecule; product; deprotonation enthalpy (kcal/mol)
- methylsulfonyl: CSCC(C)CS(C)(=O)=O; CSCC(C)[CH-]S(C)(=O)=O; 363.2
- carboxy: CSCC(C)CC(=O)O; CSCC(C)[CH-]C(=O)O; 362.6
- nitro: CSCC(C)C[N+](=O)[O-]; CSCC(C)[CH-][N+](=O)[O-]; 350.0
- methoxycarbonyl: COC(=O)CC(C)CSC; COC(=O)[CH-]C(C)CSC; 366.2
- formyl: CSCC(C)CC=O; CSCC(C)[CH-]C=O; 357.2